Reaction thermochemistry, computed (isolated molecules, 298.15 K, machine-learned potential, ±0.03 eV)

| reaction | heat of reaction (eV) |
| --- | --- |
| C=C(COC=CC1CO1)OC(C)=O + C=CC=C = CC(=O)OC1(COC=CC2CO2)CC=CCC1 | -1.786 |
| C=C(COC=CC1CO1)OC(C)=O + O = C=C(COC=CC(O)CO)OC(C)=O | -0.973 |
| C=C(COC=CC1CO1)OC(C)=O + ClCl = C=C(COC=CC1OC1Cl)OC(C)=O + Cl | -1.333 |
| C=C(COC=CC1CO1)OC(C)=O + C = C=COCC(=C)OC(C)=O + CC1CO1 | 0.172 |